**Computed isomers (gas phase, 298.15 K)**

C8H15NS2 (±0.2 kcal/mol):

isomer                                    enthalpy above the lowest of these (kcal/mol)
CN(C)[C@@]1(S)C[C@@H]2C[C@@H](S)[C@@H]21  0.0
CN(C)[C@@]1(S)C[C@@H]2C[C@H](S)[C@@H]21   1.8

C2H5BBrFO2 (±0.3 kcal/mol):

isomer             enthalpy above the lowest of these (kcal/mol)
OB(O)C[C@@H](F)Br  0.0
OB(O)[C@@H](Br)CF  2.2

C9H10FN (±0.5 kcal/mol):

isomer                    enthalpy above the lowest of these (kcal/mol)
F[C@@H]1N[C@H]1Cc1ccccc1  0.0
Cc1ccc(N2C[C@@H]2F)cc1    2.3
FC[C@@H]1N[C@H]1c1ccccc1  2.6
F[C@@H]1C[N@@]1Cc1ccccc1  7.1

C8H13NO (±0.2 kcal/mol):

isomer                      enthalpy above the lowest of these (kcal/mol)
CC(=O)[C@@]12C[C@@H]1CCCN2  0.0
CC(=O)[C@@]12C[C@H]1CCCN2   34.3

C11H12O2 (±0.2 kcal/mol):

isomer                   enthalpy above the lowest of these (kcal/mol)
COC(=O)/C=C/c1ccc(C)cc1  0.0
COC(=O)/C=C\c1ccc(C)cc1  5.2

C10H17ClFN3O (±0.3 kcal/mol):

isomer                                             enthalpy above the lowest of these (kcal/mol)
NN[C@@H]1NCC[C@@]2(C=O)[C@H]1[C@H](F)CC[C@H]2Cl    0.0
NN[C@@H]1NCC[C@@]2(C=O)[C@@H]1[C@H](F)CC[C@H]2Cl   0.1
NN[C@@H]1NCC[C@@]2(C=O)[C@@H]1[C@H](F)CC[C@@H]2Cl  0.7
NN[C@@H]1NCC[C@@]2(C=O)[C@H]1[C@H](F)CC[C@@H]2Cl   1.2

C12H16O3 (±0.7 kcal/mol):

isomer                            enthalpy above the lowest of these (kcal/mol)
CC(=O)O[C@H]1CC[C@H](c2ccco2)CC1  0.0
COC(=O)[C@H]1CC[C@H](c2ccco2)CC1  5.2

C7H13FNP (±0.2 kcal/mol):

isomer                   enthalpy above the lowest of these (kcal/mol)
C=C[C@@H](F)N/C=C\P(C)C  0.0
C=C[C@@H](F)N/C=C/P(C)C  0.5